Calculated positions (Å) and forces (eV/Å, ±0.009), one bond to hydrogen stretched or pressed. Atoms in the order of the SMILES, hydrogens last

molecule            bond    relaxed length (Å)  length (Å)  force on H, away from its neighbour (eV/Å)  energy above the relaxed shape (eV)
C=CC(=C)/C=C/B(O)O  C5–H15  1.086               1.195       -2.740                                      0.166

C=CC(=C)/C=C/B(O)O:

18
positions, forces
C -3.157 0.138 0.228 0.002 0.006 0.026
C -1.956 0.389 -0.297 0.009 -0.025 -0.038
C -0.816 0.926 0.468 0.099 0.066 0.070
C -0.976 1.927 1.351 -0.012 0.007 0.011
C 0.517 0.367 0.240 1.861 1.135 1.179
C 0.803 -0.695 -0.536 0.123 0.080 0.077
B 2.251 -1.220 -0.718 -0.023 0.013 -0.010
O 2.433 -2.316 -1.517 -0.001 -0.014 -0.006
O 3.270 -0.566 -0.080 0.027 0.000 0.010
H -3.967 -0.230 -0.384 -0.004 -0.004 -0.004
H -3.348 0.284 1.282 -0.002 0.003 -0.010
H -1.784 0.188 -1.348 0.002 0.004 0.013
H -0.135 2.305 1.915 -0.003 -0.008 -0.008
H -1.942 2.384 1.512 -0.006 0.000 -0.001
H 1.411 0.916 0.812 -2.046 -1.263 -1.314
H -0.008 -1.205 -1.044 -0.020 0.006 0.005
H 3.339 -2.612 -1.605 -0.001 0.001 -0.001
H 4.143 -0.929 -0.228 -0.006 -0.004 0.001